Geometry (computed, isolated molecules, Å, at the energy minimum):

19
C5H6F6O2
F 2.509 0.757 -2.591
H 1.146 -0.813 0.607
H -1.203 -1.534 -1.201
H -1.090 0.896 -0.591
H -2.487 0.068 0.137
O -0.917 0.461 1.426
O 1.044 -0.269 -1.388
F -1.000 2.665 1.130
F 2.994 0.370 -0.527
C 0.710 -1.178 -0.321
C -1.347 1.633 1.906
F -0.819 1.814 3.102
C -1.401 0.125 0.112
C 2.353 -0.103 -1.602
F 2.965 -1.245 -1.938
C -0.798 -1.213 -0.241
H 1.110 -2.163 -0.554
H -1.088 -1.950 0.508
F -2.680 1.678 2.025
SMILES: FC(F)(F)OCCCOC(F)(F)F

16
C4H7F3OS
C -1.631 -0.176 -0.991
H -0.872 1.815 -0.799
H -0.917 -0.455 -1.760
C 0.130 0.618 0.654
H 0.519 1.483 1.186
H -0.084 -0.180 1.364
F 2.861 0.556 1.051
C 2.239 -0.332 0.266
H -0.845 -2.132 0.114
F 3.067 -0.682 -0.702
F 2.004 -1.411 1.025
H -1.865 1.297 0.562
O 1.126 0.158 -0.285
C -1.099 0.972 -0.144
H -2.548 0.131 -1.491
S -2.086 -1.661 -0.051
SMILES: FC(F)(F)OCCCS

25
C10H10ClF3O
C -1.900 -0.205 1.812
F 3.588 1.442 1.742
H -1.837 -1.515 -1.819
C 1.406 0.988 -0.939
C -0.699 -0.592 1.226
H 0.217 -0.521 1.798
H 0.529 -2.340 -1.321
H 2.117 -0.646 -2.110
C 1.182 -0.325 -1.650
C 2.655 1.795 0.875
H 1.396 -1.644 0.036
C 0.653 -1.431 -0.732
Cl -4.574 0.174 1.794
F 3.098 2.857 0.191
C -3.058 -0.765 -0.233
H 0.467 -0.140 -2.455
H -3.981 -0.835 -0.789
F 1.582 2.208 1.563
C -0.654 -1.065 -0.084
O 2.390 0.749 0.089
H 1.787 1.746 -1.621
H -1.930 0.160 2.828
C -3.071 -0.296 1.074
H 0.488 1.346 -0.472
C -1.848 -1.144 -0.802
SMILES: FC(F)(F)OCCCc1ccc(Cl)cc1